## Geometry of C=C(O)CO, C3H6O2, computed (gas phase, Å, at the energy minimum)

Rotational constants (GHz): 9.008, 4.071, 3.051

11
C=C(O)CO C3H6O2
H 1.8393 -0.3865 1.1137
H -2.4750 -0.7343 0.0550
O -0.1538 -1.3451 -0.9766
H 0.8918 1.2256 -0.9734
O 1.9064 -0.0183 0.2297
C 0.7019 0.6942 -0.0415
H 0.8073 -1.4078 -1.0159
C -0.4480 -0.2505 -0.2232
H -1.8735 0.8421 0.8394
C -1.6725 -0.0424 0.2567
H 0.4760 1.4231 0.7359